**Conformers (calculated, gas phase, atoms numbered as in the SMILES, hydrogens last, from a machine-learned potential, ±0.1 kcal/mol)**

C=CC[SiH2]CCF

conformer: shape | relative energy (kcal/mol)
1: C1-C2-C3-Si4 -109°; C2-C3-Si4-C5 56°; C3-Si4-C5-C6 58°; Si4-C5-C6-F7 179° | 0.00
2: C1-C2-C3-Si4 -106°; C2-C3-Si4-C5 62°; C3-Si4-C5-C6 -179°; Si4-C5-C6-F7 179° | 0.16
3: C1-C2-C3-Si4 -101°; C2-C3-Si4-C5 -49°; C3-Si4-C5-C6 -66°; Si4-C5-C6-F7 57° | 0.20
4: C1-C2-C3-Si4 -113°; C2-C3-Si4-C5 69°; C3-Si4-C5-C6 -69°; Si4-C5-C6-F7 -175° | 0.32
5: C1-C2-C3-Si4 -103°; C2-C3-Si4-C5 -56°; C3-Si4-C5-C6 -179°; Si4-C5-C6-F7 180° | 0.49

C=CC[SiH2]CCOC

1: C1-C2-C3-Si4 -100°; C2-C3-Si4-C5 60°; C3-Si4-C5-C6 80°; Si4-C5-C6-O7 -53°; C5-C6-O7-C8 180° | 0.00
2: C1-C2-C3-Si4 -103°; C2-C3-Si4-C5 -46°; C3-Si4-C5-C6 -70°; Si4-C5-C6-O7 56°; C5-C6-O7-C8 -180° | 0.19
3: C1-C2-C3-Si4 -105°; C2-C3-Si4-C5 63°; C3-Si4-C5-C6 -179°; Si4-C5-C6-O7 179°; C5-C6-O7-C8 179° | 1.11
4: C1-C2-C3-Si4 104°; C2-C3-Si4-C5 56°; C3-Si4-C5-C6 178°; Si4-C5-C6-O7 -179°; C5-C6-O7-C8 180° | 1.37

C=CC[SiH2]CN(C)C

1: C1-C2-C3-Si4 104°; C2-C3-Si4-C5 47°; C3-Si4-C5-N6 46°; Si4-C5-N6-C7 68° | 0.00
2: C1-C2-C3-Si4 -107°; C2-C3-Si4-C5 -67°; C3-Si4-C5-N6 50°; Si4-C5-N6-C7 66° | 0.31
3: C1-C2-C3-Si4 106°; C2-C3-Si4-C5 175°; C3-Si4-C5-N6 48°; Si4-C5-N6-C7 -172° | 0.74
4: C1-C2-C3-Si4 105°; C2-C3-Si4-C5 174°; C3-Si4-C5-N6 -52°; Si4-C5-N6-C7 169° | 0.75
5: C1-C2-C3-Si4 -106°; C2-C3-Si4-C5 60°; C3-Si4-C5-N6 179°; Si4-C5-N6-C7 163° | 1.12

C=CC[SiH2]C[SiH3]

1: C1-C2-C3-Si4 -107°; C2-C3-Si4-C5 59°; C3-Si4-C5-Si6 64° | 0.00
2: C1-C2-C3-Si4 -105°; C2-C3-Si4-C5 62°; C3-Si4-C5-Si6 -179° | 0.33
3: C1-C2-C3-Si4 -100°; C2-C3-Si4-C5 -52°; C3-Si4-C5-Si6 -58° | 0.47
4: C1-C2-C3-Si4 -106°; C2-C3-Si4-C5 -177°; C3-Si4-C5-Si6 177° | 0.88
5: C1-C2-C3-Si4 107°; C2-C3-Si4-C5 176°; C3-Si4-C5-Si6 69° | 0.90

C=CC[SiH2]C[Si](C)(C)C

1: C1-C2-C3-Si4 -105°; C2-C3-Si4-C5 63°; C3-Si4-C5-Si6 -178°; Si4-C5-Si6-C7 178° | 0.00
2: C1-C2-C3-Si4 111°; C2-C3-Si4-C5 -58°; C3-Si4-C5-Si6 -76°; Si4-C5-Si6-C7 180° | 0.04
3: C1-C2-C3-Si4 -104°; C2-C3-Si4-C5 -55°; C3-Si4-C5-Si6 -180°; Si4-C5-Si6-C7 59° | 0.38
4: C1-C2-C3-Si4 103°; C2-C3-Si4-C5 54°; C3-Si4-C5-Si6 -177°; Si4-C5-Si6-C7 -178° | 0.38
5: C1-C2-C3-Si4 -106°; C2-C3-Si4-C5 -177°; C3-Si4-C5-Si6 178°; Si4-C5-Si6-C7 -62° | 0.49

C=CC[SiH2]Cc1ccc(C(F)(F)F)cc1

1: C1-C2-C3-Si4 -116°; C2-C3-Si4-C5 62°; C3-Si4-C5-C6 60°; Si4-C5-C6-C7 -100°; C8-C9-C10-F11 -89° | 0.00
2: C1-C2-C3-Si4 -105°; C2-C3-Si4-C5 61°; C3-Si4-C5-C6 180°; Si4-C5-C6-C7 -90°; C8-C9-C10-F11 -33° | 0.86
3: C1-C2-C3-Si4 -107°; C2-C3-Si4-C5 -174°; C3-Si4-C5-C6 57°; Si4-C5-C6-C7 83°; C8-C9-C10-F11 -149° | 0.89
4: C1-C2-C3-Si4 -107°; C2-C3-Si4-C5 -174°; C3-Si4-C5-C6 -60°; Si4-C5-C6-C7 -85°; C8-C9-C10-F11 152° | 0.92
5: C1-C2-C3-Si4 -106°; C2-C3-Si4-C5 -174°; C3-Si4-C5-C6 -60°; Si4-C5-C6-C7 -84°; C8-C9-C10-F11 -151° | 0.92